# Isomers, computed (gas phase, 298.15 K, ±1.5 kJ/mol)

## C5H11NO2

| isomer | relative enthalpy (kJ/mol) |
| --- | --- |
| CC/C(COC)=N\O | 193 |
| CC(C)C/C(O)=N/O | 92 |
| COCCNC(C)=O | 0 |

## C4H5FO2S

| isomer | relative enthalpy (kJ/mol) |
| --- | --- |
| CSC(=O)C(=O)CF | 102 |
| O=C(S)CC(=O)CF | 83 |
| CSC(=O)CC(=O)F | 16 |
| O=C(F)CCC(=O)S | 0 |